# Computed heats of reaction (gas phase, 298.15 K, ±0.6 kcal/mol)

reaction,type,heat of reaction (kcal/mol),ΔG (kcal/mol)
NC1CCCC1N + ClCl (chlorine) → NC1CCCC1(N)Cl + Cl (hydrogen chloride),chlorination of a saturated carbon,-39.1,-37.6
NC1CCCC1N + ClCl (chlorine) → NC1CCC(Cl)C1N + Cl (hydrogen chloride),chlorination of a saturated carbon,-32.5,-31.5
NC1CCCC1O → NC1C=CCC1 + O (water),loss of water,11.5,0.2
NC1CCCC1O + ClCl (chlorine) → NC1CCCC1(O)Cl + Cl (hydrogen chloride),chlorination of a saturated carbon,-37.0,-36.3
NC1CCCC1O → NC1CCCC1=O + [H][H] (hydrogen),loss of hydrogen from the alcohol,14.5,5.7
NC1CCCC1O + ClCl (chlorine) → NC1CC(Cl)CC1O + Cl (hydrogen chloride),chlorination of a saturated carbon,-29.8,-29.1
NC1CCCC1S + ClCl (chlorine) → NC1CC(Cl)CC1S + Cl (hydrogen chloride),chlorination of a saturated carbon,-30.8,-29.8
NC1CCCC1S + ClCl (chlorine) → NC1C(S)CCC1Cl + Cl (hydrogen chloride),chlorination of a saturated carbon,-31.5,-30.6